# Reaction thermochemistry (computed, gas phase, 298.15 K, machine-learned potential, ±4 kJ/mol)

| reaction | ΔH (kJ/mol) | ΔG (kJ/mol) |
| --- | --- | --- |
| FC(F)(F)c1nc(-c2ccccc2)c[nH]1 + ClCl (chlorine) ⇌ FC(F)(F)c1nc(-c2ccccc2Cl)c[nH]1 + Cl (hydrogen chloride) | -119.1 | -115.2 |